## Reaction thermochemistry, calculated (gas phase, 298.15 K, ±0.5 kcal/mol)

reaction,ΔH (kcal/mol)
CC#CPC + methane (C) = C#CPC + ethane (CC),7.7
CC#CPC + chlorine (ClCl) = CC#CPCCl + hydrogen chloride (Cl),-25.6
CC#CPC + chlorine (ClCl) = CPC#CCCl + hydrogen chloride (Cl),-24.0
CC#CPC + hydrogen ([H][H]) = CC=CPC,-36.0
CC#CPCOC(C)=O + water (O) = CC#CPCO + acetic acid (CC(=O)O),2.2
CC#CPCOC(C)=O + chlorine (ClCl) = CC(=O)OCPC#CCCl + hydrogen chloride (Cl),-24.6
CC#CPCOC(C)=O + hydrogen ([H][H]) = CC=CPCOC(C)=O,-36.8
CC#CPCOC(C)=O + methane (C) = ethane (CC) + CC#CPCOC=O,10.1
CC#CPCOC(C)=O + chlorine (ClCl) = CC#CPC(Cl)OC(C)=O + hydrogen chloride (Cl),-28.2
CC#CPCOC(C)=O + methane (C) = C#CPCOC(C)=O + ethane (CC),7.9
CC(=O)CCP + chlorine (ClCl) = CC(=O)C(Cl)CP + hydrogen chloride (Cl),-28.5
CC(=O)CCP + hydrogen cyanide (C#N) = CC(O)(C#N)CCP,-10.0
CC(=O)CCP + hydrogen ([H][H]) = CC(O)CCP,-12.9
CC(=O)CCP + water (O) = CC(O)(O)CCP,-5.1
CC(=O)CCP + methylamine (CN) = CN=C(C)CCP + water (O),-0.2
CC(=O)CCP + methane (C) = 2-butanone (CCC(C)=O) + methylphosphine (CP),2.0
CC(=O)CCP + methanol (CO) = COC(C)(O)CCP,-8.3
CC(=O)CCP + chlorine (ClCl) = O=C(CCl)CCP + hydrogen chloride (Cl),-24.9
CC(=O)CCPC#N + hydrogen ([H][H]) = CC(O)CCPC#N,-13.2
CC(=O)CCPC#N + hydroxylamine (NO) = CC(CCPC#N)=NO + water (O),-9.5
CC(=O)CCPC#N + chlorine (ClCl) = CC(=O)CC(Cl)PC#N + hydrogen chloride (Cl),-25.3
CC(=O)CCPC#N + methylamine (CN) = CN=C(C)CCPC#N + water (O),-0.7
CC(=O)CCPC#N + methanol (CO) = COC(C)(O)CCPC#N,-8.4
CC(=O)CCPC#N + hydrogen cyanide (C#N) = CC(O)(C#N)CCPC#N,-8.6
CC(=O)CCPC#N + water (O) = CC(O)(O)CCPC#N,-4.1
CC(=O)CCPC#N + methane (C) = acetaldehyde (CC=O) + CCCPC#N,10.6